## Electron affinities of radicals (computed, isolated molecules, 298.15 K, from a machine-learned potential, ±0.02 eV)

| radical | anion | electron affinity (eV) |
| --- | --- | --- |
| CC(=O)OCCCCCC[NH] | CC(=O)OCCCCCC[NH-] | 0.980 |
| CN(C)c1oc([NH])cc1C(C)(C)C | CN(C)c1oc([NH-])cc1C(C)(C)C | 1.238 |
| CC(C)(C)c1cccc(N[CH]C=O)c1 | CC(C)(C)c1cccc(N[CH-]C=O)c1 | 1.543 |
| CC(=O)[CH]SC[Si](C)(C)C | CC(=O)[CH-]SC[Si](C)(C)C | 1.903 |
| CC(C)(C)c1cccc([N]CC=O)c1 | CC(C)(C)c1cccc([N-]CC=O)c1 | 2.039 |
| [CH2]C(=O)OCCCCCCN | [CH2-]C(=O)OCCCCCCN | 2.071 |
| [CH2]C(=O)CSC[Si](C)(C)C | [CH2-]C(=O)CSC[Si](C)(C)C | 2.169 |
| CN(C)c1ncc([O])cn1 | CN(C)c1ncc([O-])cn1 | 2.195 |
| NC(=O)C([O])(O)C[N+](=O)[O-] | NC(=O)C([O-])(O)C[N+](=O)[O-] | 3.557 |
| [NH]C(=O)C(O)(O)C[N+](=O)[O-] | [NH-]C(=O)C(O)(O)C[N+](=O)[O-] | 3.893 |